**Deprotonation enthalpies of O=[N+]([O-])CS(=O)(=O)NCCO, calculated (gas phase, 298.15 K, ±2 kJ/mol)**

| ion formed | atom | deprotonation enthalpy (kJ/mol) |
| --- | --- | --- |
| O=[N+]([O-])[CH-]S(=O)(=O)NCCO | C | 1361 |
| O=[N+]([O-])CS(=O)(=O)[N-]CCO | N | 1374 |